Enthalpies of homolysis of CS(=O)(=O)CN=CCC(N)=O (computed, isolated molecules, 298.15 K, machine-learned potential, ±2 kJ/mol)

{"bond": "C-S", "radicals_formed": "C[S](=O)=O + [CH2]N=CCC(N)=O", "enthalpy_of_homolysis_kj_per_mol": 258.1}
{"bond": "C-S", "radicals_formed": "methyl radical, [CH3] + NC(=O)CC=NC[S](=O)=O", "enthalpy_of_homolysis_kj_per_mol": 309.5}
{"bond": "C-C", "radicals_formed": "[CH2]C=NCS(C)(=O)=O + N[C]=O", "enthalpy_of_homolysis_kj_per_mol": 329.3}
{"bond": "C-N", "radicals_formed": "[CH2]S(C)(=O)=O + [N]=CCC(N)=O", "enthalpy_of_homolysis_kj_per_mol": 340.7}
{"bond": "C-H", "radicals_formed": "CS(=O)(=O)CN=C[CH]C(N)=O + hydrogen atom, [H]", "enthalpy_of_homolysis_kj_per_mol": 371.7}
{"bond": "C-C", "radicals_formed": "[CH]=NCS(C)(=O)=O + [CH2]C(N)=O", "enthalpy_of_homolysis_kj_per_mol": 387.4}
{"bond": "C-H", "radicals_formed": "CS(=O)(=O)[CH]N=CCC(N)=O + hydrogen atom, [H]", "enthalpy_of_homolysis_kj_per_mol": 396.2}
{"bond": "C-H", "radicals_formed": "CS(=O)(=O)CN=[C]CC(N)=O + hydrogen atom, [H]", "enthalpy_of_homolysis_kj_per_mol": 415.1}
{"bond": "C-N", "radicals_formed": "CS(=O)(=O)CN=CC[C]=O + amino radical, [NH2]", "enthalpy_of_homolysis_kj_per_mol": 430.3}
{"bond": "C-H", "radicals_formed": "[CH2]S(=O)(=O)CN=CCC(N)=O + hydrogen atom, [H]", "enthalpy_of_homolysis_kj_per_mol": 438.8}
{"bond": "N-H", "radicals_formed": "CS(=O)(=O)CN=CCC([NH])=O + hydrogen atom, [H]", "enthalpy_of_homolysis_kj_per_mol": 485.4}